Computed bond strengths (isolated molecules, 298.15 K, machine-learned potential, ±0.02 eV)

NCC(Cl)CCC(N)=O:

bond	radicals formed	bond dissociation enthalpy (eV)
N-H	[NH]C(=O)CCC(Cl)CN + hydrogen atom ([H])	4.918
N-H	[NH]CC(Cl)CCC(N)=O + hydrogen atom ([H])	4.400
C-N	NCC(Cl)CC[C]=O + amino radical ([NH2])	4.323
C-H	NCC(Cl)[CH]CC(N)=O + hydrogen atom ([H])	4.309
C-H	NC[C](Cl)CCC(N)=O + hydrogen atom ([H])	4.180
C-H	NCC(Cl)C[CH]C(N)=O + hydrogen atom ([H])	4.160
C-C	NC[CH]Cl + [CH2]CC(N)=O	3.931
C-H	N[CH]C(Cl)CCC(N)=O + hydrogen atom ([H])	3.922
C-C	[CH2]CC(Cl)CN + N[C]=O	3.861
C-C	[CH2]C(Cl)CN + [CH2]C(N)=O	3.803
C-N	amino radical ([NH2]) + [CH2]C(Cl)CCC(N)=O	3.757
C-Cl	NC[CH]CCC(N)=O + chlorine atom ([Cl])	3.736
C-C	[CH2]N + NC(=O)CC[CH]Cl	3.596

NCC(Cl)CCC1CO1:

bond	radicals formed	bond dissociation enthalpy (eV)
C-H	NCC(Cl)CCC1[CH]O1 + hydrogen atom ([H])	4.504
C-H	NCC(Cl)CC[C]1CO1 + hydrogen atom ([H])	4.449
N-H	[NH]CC(Cl)CCC1CO1 + hydrogen atom ([H])	4.386
C-H	NCC(Cl)[CH]CC1CO1 + hydrogen atom ([H])	4.266
C-H	NC[C](Cl)CCC1CO1 + hydrogen atom ([H])	4.207
C-H	NCC(Cl)C[CH]C1CO1 + hydrogen atom ([H])	4.206
C-C	[CH2]CC(Cl)CN + [CH]1CO1	4.191
C-H	N[CH]C(Cl)CCC1CO1 + hydrogen atom ([H])	3.935
C-C	NC[CH]Cl + [CH2]CC1CO1	3.880
C-C	[CH2]C(Cl)CN + [CH2]C1CO1	3.792
C-Cl	NC[CH]CCC1CO1 + chlorine atom ([Cl])	3.772
C-N	amino radical ([NH2]) + [CH2]C(Cl)CCC1CO1	3.749
C-C	[CH2]N + Cl[CH]CCC1CO1	3.561

NCC(Cl)CCCO:

bond	radicals formed	bond dissociation enthalpy (eV)
O-H	NCC(Cl)CCC[O] + hydrogen atom ([H])	4.600
N-H	[NH]CC(Cl)CCCO + hydrogen atom ([H])	4.443
C-H	NCC(Cl)C[CH]CO + hydrogen atom ([H])	4.209
C-H	NC[C](Cl)CCCO + hydrogen atom ([H])	4.204
C-H	NCC(Cl)[CH]CCO + hydrogen atom ([H])	4.195
C-H	NCC(Cl)CC[CH]O + hydrogen atom ([H])	4.153
C-O	[CH2]CCC(Cl)CN + hydroxyl radical ([OH])	4.131
C-H	N[CH]C(Cl)CCCO + hydrogen atom ([H])	3.948
C-C	[CH2]C(Cl)CN + [CH2]CO	3.916
C-C	NC[CH]Cl + [CH2]CCO	3.906
C-C	[CH2]CC(Cl)CN + [CH2]O	3.798
C-N	amino radical ([NH2]) + [CH2]C(Cl)CCCO	3.775
C-Cl	NC[CH]CCCO + chlorine atom ([Cl])	3.640
C-C	[CH2]N + OCCC[CH]Cl	3.579

NCCCC(Cl)c1ccccc1:

bond	radicals formed	bond dissociation enthalpy (eV)
C-H	NCCCC(Cl)c1[c]cccc1 + hydrogen atom ([H])	4.888
C-H	NCCCC(Cl)c1cc[c]cc1 + hydrogen atom ([H])	4.877
C-H	NCCCC(Cl)c1c[c]ccc1 + hydrogen atom ([H])	4.864
C-C	NCCC[CH]Cl + phenyl radical ([c]1ccccc1)	4.346
N-H	[NH]CCCC(Cl)c1ccccc1 + hydrogen atom ([H])	4.302
C-H	NC[CH]CC(Cl)c1ccccc1 + hydrogen atom ([H])	4.285
C-H	NCC[CH]C(Cl)c1ccccc1 + hydrogen atom ([H])	4.242
C-H	N[CH]CCC(Cl)c1ccccc1 + hydrogen atom ([H])	3.955
C-C	[CH2]CN + [CH2]C(Cl)c1ccccc1	3.900
C-H	NCCC[C](Cl)c1ccccc1 + hydrogen atom ([H])	3.715
C-N	amino radical ([NH2]) + [CH2]CCC(Cl)c1ccccc1	3.704
C-C	[CH2]N + [CH2]CC(Cl)c1ccccc1	3.567
C-C	[CH2]CCN + Cl[CH]c1ccccc1	3.346
C-Cl	NCCC[CH]c1ccccc1 + chlorine atom ([Cl])	3.171